**Computed enthalpies of homolysis of C#Cc1ccnc(N)n1 (gas phase, 298.15 K, ±0.5 kcal/mol)**

| bond | radicals formed | enthalpy of homolysis (kcal/mol) |
| --- | --- | --- |
| C-C | [C]#C + Nc1n[c]ccn1 | 132.0 |
| C-N | C#Cc1ccn[c]n1 + [NH2] | 111.7 |
| C-H | [C]#Cc1ccnc(N)n1 + [H] | 133.7 |
| C-H | C#Cc1[c]cnc(N)n1 + [H] | 116.5 |
| C-H | C#Cc1c[c]nc(N)n1 + [H] | 106.9 |
| N-H | C#Cc1ccnc([NH])n1 + [H] | 104.7 |